Calculated proton affinities (isolated molecules, 298.15 K, ±2 kJ/mol)

**COCN(C)C(=O)CCN**

ion formed	atom	proton affinity (kJ/mol)
COCN(C)C(=O)CC[NH3+]	N	976
COCN(C)C(=[OH+])CCN	O	972

**COCN(C)C(=O)CCO**

ion formed	atom	proton affinity (kJ/mol)
COCN(C)C(=[OH+])CCO	O	932

**COCN(C)C(=O)CCl**

ion formed	atom	proton affinity (kJ/mol)
COCN(C)C(=[OH+])CCl	O	892